Electron affinities of radicals, computed (isolated molecules, 298.15 K, from a machine-learned potential, ±0.5 kcal/mol)

radical: anion | electron affinity (kcal/mol)
[O]C(=O)C1CCCC(Br)O1: O=C([O-])C1CCCC(Br)O1 | 88.1